## Conformers, calculated (gas phase, atoms numbered as in the SMILES, hydrogens last, machine-learned potential, ±0.1 kcal/mol)

### C[C@H]1C[C@](P(C)C)([Si](C)(C)C)[C@@]1(O)C#Cc1ccccc1

conformer: shape | energy above the lowest (kcal/mol)
- 1: C3-C4-P5-C6 42°; C3-C4-Si8-C9 64°; C4-C12-O13-H43 155° | 0.00
- 2: C3-C4-P5-C6 42°; C3-C4-Si8-C9 -53°; C4-C12-O13-H43 163° | 0.03
- 3: C3-C4-P5-C6 41°; C3-C4-Si8-C9 -54°; C4-C12-O13-H43 162° | 0.18
- 4: C3-C4-P5-C6 161°; C3-C4-Si8-C9 -176°; C4-C12-O13-H43 145° | 1.38
- 5: C3-C4-P5-C6 -173°; C3-C4-Si8-C9 -32°; C4-C12-O13-H43 172° | 3.03

### C[C@H]1C[C@@](P(C)C)([Si](C)(C)C)[C@@]1(O)C#Cc1ccccc1

- 1: C3-C4-P5-C6 67°; C3-C4-Si8-C9 150°; C4-C12-O13-H43 -56° | 0.00
- 2: C3-C4-P5-C6 67°; C3-C4-Si8-C9 150°; C4-C12-O13-H43 -55° | 0.15
- 3: C3-C4-P5-C6 -62°; C3-C4-Si8-C9 -91°; C4-C12-O13-H43 151° | 0.25
- 4: C3-C4-P5-C6 -165°; C3-C4-Si8-C9 28°; C4-C12-O13-H43 153° | 0.27

### CC(=O)N1C[C@H]1Cc1ccccc1

- 1: C1-C2-N4-C5 150°; C5-C6-C7-C8 146°; C6-C7-C8-C9 -91° | 0.00
- 2: C1-C2-N4-C5 150°; C5-C6-C7-C8 -91°; C6-C7-C8-C9 90° | 1.45
- 3: C1-C2-N4-C5 -162°; C5-C6-C7-C8 151°; C6-C7-C8-C9 -124° | 2.56
- 4: C1-C2-N4-C5 56°; C5-C6-C7-C8 -90°; C6-C7-C8-C9 -81° | 2.79
- 5: C1-C2-N4-C5 -145°; C5-C6-C7-C8 20°; C6-C7-C8-C9 84° | 4.82

### C[Si](C)(C)c1ncc(C(N)=O)o1

- 1: C1-Si2-C5-N6 27°; C7-C8-C9-N10 -179°; C8-C9-N10-H23 179° | 0.00
- 2: C1-Si2-C5-N6 -4°; C7-C8-C9-N10 10°; C8-C9-N10-H23 173° | 2.55
- 3: C1-Si2-C5-N6 -63°; C7-C8-C9-N10 10°; C8-C9-N10-H23 21° | 2.80

### CC(=O)CBF

- 1: C1-C2-C4-B5 -80°; C2-C4-B5-F6 15° | 0.00
- 2: C1-C2-C4-B5 102°; C2-C4-B5-F6 -161° | 0.41
- 3: C1-C2-C4-B5 -90°; C2-C4-B5-F6 170° | 1.46

### O=C(O)CBc1ccncc1

- 1: O1-C2-O3-H12 1°; O1-C2-C4-B5 -91°; C2-C4-B5-C6 177°; C4-B5-C6-C7 1° | 0.00
- 2: O1-C2-O3-H12 1°; O1-C2-C4-B5 -92°; C2-C4-B5-C6 -169°; C4-B5-C6-C7 3° | 0.05
- 3: O1-C2-O3-H12 0°; O1-C2-C4-B5 102°; C2-C4-B5-C6 -67°; C4-B5-C6-C7 179° | 0.51
- 4: O1-C2-O3-H12 0°; O1-C2-C4-B5 -102°; C2-C4-B5-C6 52°; C4-B5-C6-C7 6° | 0.53
- 5: O1-C2-O3-H12 -179°; O1-C2-C4-B5 -94°; C2-C4-B5-C6 174°; C4-B5-C6-C7 0° | 5.84